Geometry and vibrations, computed (isolated molecules, Å, at the energy minimum):

C[C@@H](CCCO)c1cnnn1CO, C8H15N3O2

28
C[C@@H](CCCO)c1cnnn1CO C8H15N3O2
C 0.4629 0.7834 2.2314
C 0.1422 0.4001 0.7898
C -0.4710 -1.0080 0.6941
C 0.5181 -2.1458 0.9246
C 1.5718 -2.2714 -0.1670
O 1.0152 -2.5277 -1.4423
C -0.7837 1.3977 0.1739
C -1.8425 2.1207 0.6660
N -2.4136 2.8304 -0.3475
N -1.7669 2.5896 -1.4446
N -0.7709 1.7245 -1.1449
C 0.1007 1.2758 -2.1981
O -0.1569 -0.0497 -2.5907
H -0.4470 0.7998 2.8319
H 1.1455 0.0643 2.6803
H 0.9223 1.7690 2.2828
H 1.0739 0.4139 0.2168
H -1.2863 -1.0686 1.4186
H -0.9251 -1.1355 -0.2892
H -0.0359 -3.0848 0.9649
H 1.0215 -2.0326 1.8882
H 2.2200 -3.1175 0.0565
H 2.2109 -1.3819 -0.1964
H 0.6427 -1.7128 -1.7940
H -2.2214 2.1782 1.6699
H 1.1302 1.2930 -1.8525
H -0.0343 1.9801 -3.0155
H -1.0223 -0.0842 -3.0068

Vibrational wavenumbers, cm⁻¹: 27, 46, 104, 117, 132, 140, 180, 220, 223, 252, 290, 334, 359, 377, 414, 483, 491, 517, 519, 664, 710, 733, 763, 797, 844, 864, 916, 927, 965, 1001, 1007, 1044, 1080, 1083, 1112, 1120, 1133, 1145, 1151, 1202, 1214, 1245, 1281, 1295, 1326, 1339, 1345, 1363, 1383, 1396, 1404, 1412, 1420, 1432, 1444, 1481, 1492, 1497, 1508, 1509, 1512, 1519, 1596, 2999, 3030, 3036, 3042, 3045, 3083, 3092, 3093, 3094, 3118, 3129, 3155, 3276, 3777, 3825
Zero-point energy: 151.1 kcal/mol
Entropy at 298.15 K (vibrations below 60 cm^-1 counted as 60): 475.6 J/(mol K)
Rotational constants (GHz): 1.179, 0.588, 0.434

C[C@@H](CCCO)c1cnns1, C7H12N2OS

23
C[C@@H](CCCO)c1cnns1 C7H12N2OS
C -1.7227 -1.0251 -1.4802
C -0.6118 -0.3304 -0.6940
C -1.2024 0.4287 0.5006
C -0.2088 1.1855 1.3761
C 0.5152 2.3295 0.6847
O 1.4811 1.8989 -0.2674
C 0.4308 -1.3165 -0.2597
C 1.7430 -1.3897 -0.6494
N 2.4605 -2.4022 -0.0823
N 1.7841 -3.1285 0.7316
S 0.1826 -2.5865 0.8389
H -1.3189 -1.5660 -2.3346
H -2.4418 -0.2919 -1.8440
H -2.2549 -1.7382 -0.8489
H -0.1046 0.3821 -1.3446
H -1.9455 1.1320 0.1149
H -1.7494 -0.2868 1.1224
H 0.5314 0.4959 1.7933
H -0.7508 1.6017 2.2287
H 0.9865 2.9731 1.4317
H -0.1926 2.9409 0.1246
H 2.1637 1.4184 0.2058
H 2.2253 -0.7249 -1.3481

Vibrational wavenumbers, cm⁻¹: 42, 59, 80, 130, 146, 173, 220, 246, 281, 315, 345, 402, 436, 504, 560, 601, 611, 659, 740, 805, 865, 877, 888, 920, 925, 994, 1038, 1056, 1099, 1118, 1123, 1138, 1166, 1231, 1262, 1281, 1298, 1310, 1334, 1383, 1394, 1398, 1402, 1416, 1425, 1480, 1486, 1499, 1504, 1517, 1530, 3014, 3020, 3028, 3033, 3057, 3069, 3082, 3090, 3112, 3123, 3237, 3833
Zero-point energy: 119.2 kcal/mol
Entropy at 298.15 K (vibrations below 60 cm^-1 counted as 60): 447.5 J/(mol K)
Rotational constants (GHz): 1.366, 0.714, 0.600

C[C@@H](CCCc1c[nH]cn1)c1nnc(O)s1, C10H14N4OS

30
C[C@@H](CCCc1c[nH]cn1)c1nnc(O)s1 C10H14N4OS
C -2.0607 -1.8909 1.1903
C -0.9972 -1.1445 0.3823
C -1.1831 -1.4199 -1.1124
C -0.2130 -0.7476 -2.0823
C 1.2706 -1.0271 -1.8196
C 1.8573 -0.1121 -0.7948
C 2.5442 -0.4112 0.3487
N 2.8443 0.7985 0.9282
C 2.3218 1.7624 0.1334
N 1.7287 1.2565 -0.9211
C -1.0297 0.3113 0.7313
N -0.3010 0.8359 1.6652
N -0.5382 2.1801 1.8500
C -1.4510 2.6139 1.0462
O -1.8774 3.8816 1.0081
S -2.1193 1.4434 -0.0244
H -3.0598 -1.5452 0.9206
H -1.9195 -1.7300 2.2575
H -2.0070 -2.9605 0.9881
H -0.0113 -1.4867 0.6992
H -2.2064 -1.1427 -1.3897
H -1.1227 -2.5039 -1.2442
H -0.3548 0.3339 -2.0817
H -0.4668 -1.0935 -3.0858
H 1.4186 -2.0657 -1.5130
H 1.8188 -0.8931 -2.7542
H 2.8311 -1.3467 0.7930
H 3.2595 0.9382 1.8301
H 2.3966 2.8086 0.3723
H -1.3729 4.3568 1.6789

Vibrational wavenumbers, cm⁻¹: 28, 54, 67, 83, 99, 120, 143, 163, 231, 238, 254, 283, 333, 370, 386, 403, 446, 459, 506, 511, 559, 613, 619, 635, 647, 656, 708, 709, 750, 773, 830, 835, 865, 914, 946, 955, 983, 994, 1044, 1081, 1083, 1096, 1109, 1121, 1145, 1182, 1195, 1229, 1251, 1268, 1283, 1296, 1323, 1348, 1361, 1378, 1394, 1398, 1412, 1418, 1476, 1483, 1489, 1500, 1501, 1505, 1532, 1537, 1558, 1613, 3004, 3029, 3032, 3043, 3049, 3073, 3077, 3094, 3110, 3125, 3265, 3274, 3683, 3782
Zero-point energy: 152.1 kcal/mol
Entropy at 298.15 K (vibrations below 60 cm^-1 counted as 60): 515.6 J/(mol K)
Rotational constants (GHz): 0.618, 0.476, 0.351

C[C@@H](CCCc1ccccc1)[C@@H]1CC[C@@]1(CCO)N[C@H]1CCSO1, C20H31NO2S

55
C[C@@H](CCCc1ccccc1)[C@@H]1CC[C@@]1(CCO)N[C@H]1CCSO1 C20H31NO2S
C 1.9687 1.4212 1.5155
C 1.2550 1.0230 0.2229
C 2.1897 0.1956 -0.6723
C 3.2470 1.0233 -1.4146
C 2.7922 1.5119 -2.7973
C 1.5695 2.3863 -2.7472
C 1.6716 3.7177 -2.3379
C 0.5389 4.5088 -2.1938
C -0.7207 3.9795 -2.4617
C -0.8338 2.6626 -2.8907
C 0.3053 1.8758 -3.0361
C -0.1396 0.4009 0.3748
C -1.0664 1.2185 1.3089
C -0.8597 0.1491 2.3974
C -0.4318 -0.8447 1.2955
C 0.6592 -1.8518 1.6490
C 1.0594 -2.8462 0.5627
O 0.0454 -3.7756 0.2050
N -1.6300 -1.4778 0.7209
C -2.5215 -2.1896 1.5408
C -3.6617 -2.8078 0.7359
C -4.2778 -3.9519 1.5521
S -3.1381 -4.1743 2.9570
O -1.8986 -3.3478 2.2147
H 2.8829 1.9672 1.2812
H 1.3550 2.0739 2.1344
H 2.2552 0.5575 2.1145
H 1.0469 1.9579 -0.3066
H 2.6899 -0.5573 -0.0591
H 1.5970 -0.3532 -1.4108
H 4.1502 0.4268 -1.5544
H 3.5379 1.8845 -0.8079
H 2.5887 0.6432 -3.4269
H 3.6124 2.0607 -3.2644
H 2.6483 4.1316 -2.1191
H 0.6366 5.5363 -1.8719
H -1.6038 4.5915 -2.3444
H -1.8071 2.2459 -3.1101
H 0.2107 0.8491 -3.3670
H -0.5346 0.2536 -0.6323
H -0.7499 2.2346 1.5373
H -2.0909 1.2350 0.9464
H -0.0084 0.3846 3.0336
H -1.7007 -0.1212 3.0322
H 1.5601 -1.3130 1.9452
H 0.3315 -2.4125 2.5287
H 1.9501 -3.3835 0.9034
H 1.3271 -2.3273 -0.3565
H -0.4837 -3.9598 0.9906
H -1.3673 -2.0404 -0.0790
H -2.9065 -1.5620 2.3449
H -3.2425 -3.1967 -0.1919
H -4.3985 -2.0478 0.4871
H -5.2563 -3.7000 1.9523
H -4.3524 -4.8656 0.9691

Vibrational wavenumbers, cm⁻¹: 17, 31, 37, 44, 52, 57, 71, 88, 94, 116, 131, 142, 149, 199, 202, 227, 232, 246, 259, 268, 298, 303, 346, 352, 363, 397, 398, 413, 438, 460, 499, 513, 521, 524, 544, 567, 585, 620, 629, 642, 712, 722, 735, 753, 761, 763, 788, 791, 814, 851, 852, 859, 866, 870, 891, 909, 928, 939, 950, 958, 962, 980, 986, 991, 1004, 1013, 1017, 1020, 1035, 1045, 1049, 1061, 1078, 1085, 1097, 1102, 1118, 1147, 1152, 1154, 1173, 1189, 1192, 1198, 1210, 1222, 1232, 1236, 1245, 1249, 1254, 1269, 1271, 1279, 1285, 1286, 1305, 1315, 1330, 1338, 1346, 1353, 1357, 1372, 1378, 1381, 1391, 1393, 1396, 1402, 1420, 1453, 1478, 1482, 1483, 1487, 1489, 1494, 1499, 1504, 1507, 1512, 1517, 1529, 1532, 1556, 1631, 1653, 3008, 3013, 3027, 3030, 3033, 3039, 3044, 3052, 3063, 3064, 3069, 3073, 3074, 3080, 3082, 3083, 3091, 3102, 3109, 3121, 3123, 3124, 3137, 3141, 3165, 3167, 3184, 3193, 3206, 3524, 3735
Zero-point energy: 304.4 kcal/mol
Entropy at 298.15 K (vibrations below 60 cm^-1 counted as 60): 686.4 J/(mol K)
Rotational constants (GHz): 0.431, 0.110, 0.102

C[C@@](CCF)(Oc1nnon1)[C@@H](O)Br, C6H9BrFN3O3

23
C[C@@](CCF)(Oc1nnon1)[C@@H](O)Br C6H9BrFN3O3
C 0.9244 -1.2227 0.2812
C 0.1245 -0.0761 -0.3217
C -0.7853 -0.5103 -1.4645
C -1.8025 -1.5683 -1.1081
F -1.1951 -2.8154 -0.9892
O -0.8005 0.4626 0.6591
C -0.3707 0.9779 1.7909
N -1.3044 1.3299 2.7472
N -0.6670 1.8071 3.7153
O 0.6834 1.7758 3.4170
N 0.8460 1.2378 2.1697
C 1.1022 1.0125 -0.7892
O 1.7964 0.5037 -1.8692
Br 0.1630 2.6838 -1.2692
H 0.2497 -1.9477 0.7277
H 1.4842 -1.7174 -0.5078
H 1.6201 -0.8606 1.0348
H -1.3251 0.3710 -1.8139
H -0.1673 -0.8666 -2.2863
H -2.3028 -1.3533 -0.1658
H -2.5449 -1.6498 -1.8996
H 1.7528 1.3260 0.0212
H 2.5188 1.1001 -2.0797

Vibrational wavenumbers, cm⁻¹: 32, 38, 58, 83, 124, 147, 163, 185, 232, 249, 280, 295, 328, 339, 365, 385, 409, 461, 544, 622, 637, 686, 736, 754, 758, 795, 873, 924, 949, 968, 1009, 1037, 1048, 1101, 1109, 1124, 1148, 1179, 1210, 1274, 1287, 1308, 1325, 1338, 1408, 1419, 1430, 1447, 1469, 1497, 1500, 1512, 1524, 1628, 3067, 3068, 3076, 3126, 3134, 3136, 3154, 3162, 3837
Zero-point energy: 105.1 kcal/mol
Entropy at 298.15 K (vibrations below 60 cm^-1 counted as 60): 502.2 J/(mol K)
Rotational constants (GHz): 0.537, 0.459, 0.305

CC(C)(C)[C@@]1(CCO)CCO[C@@H]1[C@](C)(CCN)CNc1nnco1, C17H32N4O3

56
CC(C)(C)[C@@]1(CCO)CCO[C@@H]1[C@](C)(CCN)CNc1nnco1 C17H32N4O3
C -0.4304 2.3075 -3.2009
C -1.1413 1.3467 -2.2371
C -1.7834 0.2354 -3.0811
C -2.3079 2.1336 -1.6229
C -0.1219 0.8049 -1.1508
C 1.2057 0.3531 -1.7984
C 1.2398 -0.6315 -2.9581
O 2.5698 -1.1453 -2.9840
C 0.2529 1.9293 -0.1548
C -0.7881 1.8624 0.9545
O -1.4889 0.6340 0.7789
C -0.8349 -0.1993 -0.1795
C -0.0971 -1.3643 0.5602
C 0.3902 -2.4204 -0.4369
C -1.1996 -2.0299 1.4225
C -0.7631 -3.1197 2.4040
N -0.5518 -2.5587 3.7487
C 1.1193 -0.9662 1.4101
N 0.7991 -0.2638 2.6415
C 1.6560 0.6757 3.0832
N 2.5991 1.2980 2.4396
N 3.1145 2.2386 3.3516
C 2.4511 2.0871 4.4348
O 1.4980 1.1119 4.3592
H 0.0661 3.1212 -2.6734
H -1.1708 2.7538 -3.8661
H 0.3099 1.8096 -3.8238
H -2.4217 0.6987 -3.8350
H -2.4208 -0.4170 -2.4857
H -1.0616 -0.3814 -3.6071
H -1.9686 3.0511 -1.1441
H -2.8599 1.5451 -0.8933
H -2.9913 2.4220 -2.4227
H 1.8408 -0.0748 -1.0264
H 1.7332 1.2518 -2.1238
H 1.0141 -0.1389 -3.9053
H 0.5270 -1.4448 -2.8250
H 2.6721 -1.6804 -3.7723
H 1.2474 1.7464 0.2517
H 0.2786 2.9061 -0.6344
H -0.3312 1.8819 1.9428
H -1.5205 2.6665 0.8989
H -1.6413 -0.7064 -0.7139
H 1.3168 -2.1419 -0.9330
H 0.5782 -3.3627 0.0786
H -0.3715 -2.6116 -1.1948
H -1.9231 -2.4572 0.7235
H -1.7291 -1.2557 1.9776
H 0.1740 -3.5827 2.0938
H -1.5147 -3.9136 2.4116
H -0.1687 -3.2612 4.3678
H -1.4445 -2.2865 4.1418
H 1.8026 -0.3400 0.8458
H 1.6730 -1.8816 1.6492
H 0.3640 -0.8521 3.3499
H 2.5542 2.6171 5.3627

Vibrational wavenumbers, cm⁻¹: 34, 38, 50, 63, 64, 80, 99, 109, 135, 143, 176, 182, 198, 205, 219, 238, 242, 259, 268, 274, 281, 291, 299, 306, 314, 329, 333, 335, 347, 355, 363, 381, 404, 415, 433, 452, 464, 484, 524, 548, 581, 638, 671, 703, 728, 733, 747, 778, 804, 808, 837, 838, 852, 870, 889, 902, 934, 943, 946, 946, 959, 962, 971, 975, 987, 996, 1006, 1027, 1035, 1039, 1045, 1061, 1064, 1077, 1082, 1100, 1116, 1122, 1136, 1148, 1161, 1169, 1192, 1212, 1223, 1230, 1242, 1250, 1252, 1253, 1262, 1269, 1287, 1295, 1317, 1326, 1339, 1349, 1355, 1358, 1366, 1378, 1390, 1395, 1405, 1407, 1415, 1427, 1433, 1437, 1455, 1487, 1491, 1493, 1495, 1496, 1499, 1506, 1514, 1519, 1521, 1524, 1528, 1531, 1552, 1555, 1558, 1587, 1656, 1675, 2995, 3011, 3032, 3035, 3037, 3038, 3041, 3043, 3053, 3056, 3062, 3070, 3078, 3088, 3095, 3098, 3102, 3104, 3106, 3110, 3119, 3124, 3130, 3136, 3140, 3154, 3160, 3300, 3397, 3494, 3579, 3852
Zero-point energy: 312.6 kcal/mol
Entropy at 298.15 K (vibrations below 60 cm^-1 counted as 60): 687.9 J/(mol K)
Rotational constants (GHz): 0.312, 0.177, 0.157